Deprotonation enthalpies (calculated, isolated molecules, 298.15 K, machine-learned potential, ±0.5 kcal/mol):

CP(C)Nc1nnn[nH]1:

| ion formed | atom | deprotonation enthalpy (kcal/mol) |
| --- | --- | --- |
| CP(C)Nc1nnn[n-]1 | N | 329.1 |
| CP(C)[N-]c1nnn[nH]1 | N | 340.3 |

CS(=O)(=O)CN=CCC(=O)O:

| ion formed | atom | deprotonation enthalpy (kcal/mol) |
| --- | --- | --- |
| CS(=O)(=O)CN=C[CH-]C(=O)O | C | 326.4 |
| CS(=O)(=O)CN=CCC(=O)[O-] | O | 332.2 |
| CS(=O)(=O)[CH-]N=CCC(=O)O | C | 341.1 |
| [CH2-]S(=O)(=O)CN=CCC(=O)O | C | 351.5 |